Computed bond dissociation enthalpy by substituent (isolated molecules, 298.15 K, machine-learned potential, ±0.5 kcal/mol)

substituent	molecule	product	bond dissociation enthalpy (kcal/mol)
acetyl	CC(=O)C(O)(O)CC(F)F	CC(=O)[C](O)CC(F)F + [OH]	83.3
2-furyl	OC(O)(CC(F)F)c1ccco1	[OH] + O[C](CC(F)F)c1ccco1	83.8
carboxy	O=C(O)C(O)(O)CC(F)F	O=C(O)[C](O)CC(F)F + [OH]	84.9
4-methoxyphenyl	COc1ccc(C(O)(O)CC(F)F)cc1	COc1ccc([C](O)CC(F)F)cc1 + [OH]	89.8
mercapto	OC(O)(S)CC(F)F	[OH] + O[C](S)CC(F)F	94.9
methylsulfinyl	CS(=O)C(O)(O)CC(F)F	CS(=O)[C](O)CC(F)F + [OH]	96.8
H	OC(O)CC(F)F	[OH] + O[CH]CC(F)F	99.2

substituent	molecule	product	bond dissociation enthalpy (kcal/mol)
phenyl	O=C(CCc1ccccc1)Cc1ccccc1	O=[C]CCc1ccccc1 + [CH2]c1ccccc1	73.7
amino	NCC(=O)CCc1ccccc1	[CH2]N + O=[C]CCc1ccccc1	77.7
mercapto	O=C(CS)CCc1ccccc1	O=[C]CCc1ccccc1 + [CH2]S	78.0
acetamido	CC(=O)NCC(=O)CCc1ccccc1	[CH2]NC(C)=O + O=[C]CCc1ccccc1	79.1
methoxy	COCC(=O)CCc1ccccc1	[CH2]OC + O=[C]CCc1ccccc1	79.5
chloro	O=C(CCl)CCc1ccccc1	O=[C]CCc1ccccc1 + [CH2]Cl	79.9
nitro	O=C(CCc1ccccc1)C[N+](=O)[O-]	O=[C]CCc1ccccc1 + [CH2][N+](=O)[O-]	80.7
hydroxy	O=C(CO)CCc1ccccc1	O=[C]CCc1ccccc1 + [CH2]O	82.9
fluoro	O=C(CF)CCc1ccccc1	O=[C]CCc1ccccc1 + [CH2]F	83.2
trifluoromethyl	O=C(CCc1ccccc1)CC(F)(F)F	O=[C]CCc1ccccc1 + [CH2]C(F)(F)F	83.7
tert-butyl	CC(C)(C)CC(=O)CCc1ccccc1	[CH2]C(C)(C)C + O=[C]CCc1ccccc1	84.9
carboxymethyl	O=C(O)CCC(=O)CCc1ccccc1	[CH2]CC(=O)O + O=[C]CCc1ccccc1	85.0

substituent	molecule	product	bond dissociation enthalpy (kcal/mol)
amino	CCc1ccc(N)[nH]1	CCC1=CC=C(N)[N]1 + [H]	76.4
hydroxy	CCc1ccc(O)[nH]1	CCC1=CC=C(O)[N]1 + [H]	77.4
vinyl	C=Cc1ccc(CC)[nH]1	C=CC1=CC=C(CC)[N]1 + [H]	86.2
bromo	CCc1ccc(Br)[nH]1	CCC1=CC=C(Br)[N]1 + [H]	87.3
benzyl	CCc1ccc(Cc2ccccc2)[nH]1	CCC1=CC=C(Cc2ccccc2)[N]1 + [H]	89.2
ethynyl	C#Cc1ccc(CC)[nH]1	C#CC1=CC=C(CC)[N]1 + [H]	89.8
aminomethyl	CCc1ccc(CN)[nH]1	CCC1=CC=C(CN)[N]1 + [H]	90.0
hydroxymethyl	CCc1ccc(CO)[nH]1	CCC1=CC=C(CO)[N]1 + [H]	90.7
H	CCc1ccc[nH]1	CCC1=CC=C[N]1 + [H]	91.6
carboxy	CCc1ccc(C(=O)O)[nH]1	CCC1=CC=C(C(=O)O)[N]1 + [H]	95.3
acetyl	CCc1ccc(C(C)=O)[nH]1	CCC1=CC=C(C(C)=O)[N]1 + [H]	95.4
nitro	CCc1ccc([N+](=O)[O-])[nH]1	CCC1=CC=C([N+](=O)[O-])[N]1 + [H]	96.4